Bond dissociation enthalpies (computed, gas phase, 298.15 K, some bonds left out, from a machine-learned potential, ±0.4 kcal/mol)

C=CC1CC1O:

bond: radicals formed | bond dissociation enthalpy (kcal/mol)
C-H: C=C[C]1CC1O + [H] (hydrogen atom) | 96.6
C-H: C=CC1C[C]1O + [H] (hydrogen atom) | 101.8
C-O: C=CC1[CH]C1 + [OH] (hydroxyl radical) | 102.2
C-H: C=[C]C1CC1O + [H] (hydrogen atom) | 107.3
C-H: C=CC1[CH]C1O + [H] (hydrogen atom) | 108.9
C-C: [CH]=C (vinyl radical) + OC1[CH]C1 | 110.4
C-H: [CH]=CC1CC1O + [H] (hydrogen atom) | 111.5

C=CC1CC1OC:

C-O: C=CC1[CH]C1 + C[O] (methoxy radical) | 93.9
C-H: C=C[C]1CC1OC + [H] (hydrogen atom) | 96.7
C-H: [CH2]OC1CC1C=C + [H] (hydrogen atom) | 97.2
C-H: C=CC1C[C]1OC + [H] (hydrogen atom) | 102.0
C-H: C=[C]C1CC1OC + [H] (hydrogen atom) | 106.9
C-H: C=CC1[CH]C1OC + [H] (hydrogen atom) | 108.2
C-C: [CH]=C (vinyl radical) + COC1[CH]C1 | 110.7
C-H: [CH]=CC1CC1OC + [H] (hydrogen atom) | 111.5

C=CC1CC1OC(C)=O:

C-C: C=CC1CC1O[C]=O + [CH3] (methyl radical) | 94.6
C-O: C=CC1[CH]C1 + CC([O])=O | 95.3
C-H: C=C[C]1CC1OC(C)=O + [H] (hydrogen atom) | 95.5
C-H: [CH2]C(=O)OC1CC1C=C + [H] (hydrogen atom) | 98.5
C-H: C=CC1C[C]1OC(C)=O + [H] (hydrogen atom) | 106.2
C-H: C=[C]C1CC1OC(C)=O + [H] (hydrogen atom) | 107.2
C-H: C=CC1[CH]C1OC(C)=O + [H] (hydrogen atom) | 109.0
C-C: [CH]=C (vinyl radical) + CC(=O)OC1[CH]C1 | 110.3
C-H: [CH]=CC1CC1OC(C)=O + [H] (hydrogen atom) | 112.1